Computed heats of reaction (isolated molecules, 298.15 K, ±4 kJ/mol)

| reaction | type | ΔH (kJ/mol) |
| --- | --- | --- |
| CC(=O)c1ccc2cccc(C(C)=O)c2c1 + O[N+](=O)[O-] (nitric acid) ⇌ CC(=O)c1ccc2cccc(C(C)=O)c2c1[N+](=O)[O-] + O (water) | nitration of the aromatic ring with nitric acid | -74.9 |
| CC(=O)c1ccc2cccc(C(C)=O)c2c1 + O[N+](=O)[O-] (nitric acid) ⇌ CC(=O)c1cc2c(C(C)=O)cccc2cc1[N+](=O)[O-] + O (water) | nitration of the aromatic ring with nitric acid | -98.0 |
| CC(=O)c1ccc2cccc(C(C)=O)c2c1 + ClCl (chlorine) ⇌ CC(=O)c1ccc2cccc(C(C)=O)c2c1Cl + Cl (hydrogen chloride) | chlorination of the aromatic ring | -77.2 |
| CC(=O)c1ccc2cccc(C(C)=O)c2c1 + NO (hydroxylamine) ⇌ CC(=O)c1ccc2cccc(C(C)=NO)c2c1 + O (water) | oxime formation | -44.9 |
| CC(=O)c1ccc2cccc(C(C)=O)c2c1 + NO (hydroxylamine) ⇌ CC(=O)c1cccc2ccc(C(C)=NO)cc12 + O (water) | oxime formation | -42.5 |
| CC(=O)c1ccc2cccc(C(C)=O)c2c1 + O (water) ⇌ CC(=O)c1cccc2ccc(C(C)(O)O)cc12 | hydration of the carbonyl group | -8.4 |
| CC(=O)c1ccc2cccc(C(C)=O)c2c1 + O (water) ⇌ CC(=O)c1ccc2cccc(C(C)(O)O)c2c1 | hydration of the carbonyl group | -15.0 |
| CC(=O)c1ccc2cccc(C(C)=O)c2c1 + C#N (hydrogen cyanide) ⇌ CC(=O)c1cccc2ccc(C(C)(O)C#N)cc12 | addition of hydrogen cyanide to the carbonyl group | -28.7 |